## Proton affinities (computed, isolated molecules, 298.15 K, machine-learned potential, ±2 kJ/mol)

### CC(C)(C)c1cccc2cc(C#N)[nH]c12

ion formed: atom | proton affinity (kJ/mol)
- CC(C)(C)c1cccc2cc(C#[NH+])[nH]c12: N | 829

### CNC(=O)CCl

- CNC(=[OH+])CCl: O | 863

### NCOc1cccc(C(F)(F)F)c1

- [NH3+]COc1cccc(C(F)(F)F)c1: N | 866

### Cc1cc(N)no1

- Cc1cc(N)[nH+]o1: N | 912
- Cc1cc([NH3+])no1: N | 842

### C#Cc1cccc2cc(C=O)[nH]c12

- C#Cc1cccc2cc(C=[OH+])[nH]c12: O | 871

### O=[N+]([O-])CNS(=O)(=O)c1cccc(Br)c1

- O=[N+]([O-])CNS(=O)(=[OH+])c1cccc(Br)c1: O | 798